Isomers (computed, gas phase, 298.15 K, ±1 kJ/mol)

**C16H20O**

isomer,ΔH relative to the lowest isomer listed (kJ/mol)
O=C[C@@H]1CC[C@H](C2CC2)C[C@H]1c1ccccc1,10
O=C[C@@H]1CC[C@H](C2CC2)C[C@@H]1c1ccccc1,5
O=C[C@@H]1CC[C@@H](C2CC2)C[C@H]1c1ccccc1,0
O=C[C@@H]1CC[C@@H](C2CC2)C[C@@H]1c1ccccc1,12

**C8H12O4**

isomer,ΔH relative to the lowest isomer listed (kJ/mol)
C#CCC[C@@H](O)[C@@H](O)OC(C)=O,0
C#CCC[C@@H](O)[C@H](O)OC(C)=O,4